## Interaction energies of CN(C)C and FC(F)F, N···C (computed, isolated molecules, molecules kept rigid in the shapes that they have in contact, zero with the same shapes far apart, ±0.1 kcal/mol)

distance (Å): interaction energy (kcal/mol)
2.85: -2.2
3.05: -4.6
3.25: -5.1
3.45: -4.9
3.65: -4.3
3.95: -3.3
4.25: -2.5
4.75: -1.5
5.25: -1.0
6.25: -0.5
7.25: -0.2
9.25: -0.1